**Bond lengths and angles (computed, gas phase, atoms numbered as in the SMILES, hydrogens last)**

C#CC/C=N/CC1CC1:

| bond | length (Å) |
| --- | --- |
| C1#C2 | 1.205 |
| C2-C3 | 1.462 |
| C3-C4 | 1.504 |
| C4=N5 | 1.265 |
| N5-C6 | 1.454 |
| C6-C7 | 1.503 |
| C7-C8 | 1.501 |
| C8-C9 | 1.506 |
| C9-C7 | 1.499 |
| C1-H10 | 1.061 |
| C3-H11 | 1.093 |
| C3-H12 | 1.088 |
| C4-H13 | 1.096 |
| C6-H14 | 1.099 |
| C6-H15 | 1.091 |
| C7-H16 | 1.081 |
| C8-H17 | 1.080 |
| C8-H18 | 1.079 |
| C9-H19 | 1.079 |
| C9-H20 | 1.081 |

| angle | value (degrees) |
| --- | --- |
| C1-C2-C3 | 178.3 |
| C2-C3-C4 | 111.4 |
| C3-C4-N5 | 121.2 |
| C4-N5-C6 | 116.9 |
| N5-C6-C7 | 110.1 |
| C6-C7-C8 | 118.8 |
| C6-C7-C9 | 118.3 |
| C8-C7-C9 | 60.3 |
| C7-C8-C9 | 59.8 |
| C8-C9-C7 | 59.9 |

CP(C)c1cccc(-c2ccc(C#N)cc2)c1:

| bond | length (Å) |
| --- | --- |
| C1-P2 | 1.838 |
| P2-C3 | 1.838 |
| P2-C4 | 1.834 |
| C4:C5 | 1.398 |
| C5:C6 | 1.388 |
| C6:C7 | 1.391 |
| C7:C8 | 1.395 |
| C8-C9 | 1.478 |
| C9:C10 | 1.398 |
| C10:C11 | 1.386 |
| C11:C12 | 1.396 |
| C12-C13 | 1.434 |
| C13#N14 | 1.158 |
| C12:C15 | 1.396 |
| C15:C16 | 1.386 |
| C8:C17 | 1.399 |
| C17:C4 | 1.394 |
| C16:C9 | 1.398 |
| C1-H18 | 1.089 |
| C1-H19 | 1.090 |
| C1-H20 | 1.090 |
| C3-H21 | 1.090 |
| C3-H22 | 1.089 |
| C3-H23 | 1.090 |
| C5-H24 | 1.082 |
| C6-H25 | 1.081 |
| C7-H26 | 1.082 |
| C10-H27 | 1.081 |
| C11-H28 | 1.080 |
| C15-H29 | 1.080 |
| C16-H30 | 1.081 |
| C17-H31 | 1.083 |

| angle | value (degrees) |
| --- | --- |
| C1-P2-C3 | 98.9 |
| C1-P2-C4 | 100.4 |
| C3-P2-C4 | 100.3 |
| P2-C4-C5 | 123.6 |
| P2-C4-C17 | 117.8 |
| C5-C4-C17 | 118.6 |
| C4-C5-C6 | 120.5 |
| C5-C6-C7 | 120.3 |
| C6-C7-C8 | 120.4 |
| C7-C8-C9 | 120.8 |
| C7-C8-C17 | 118.6 |
| C9-C8-C17 | 120.6 |
| C8-C9-C10 | 120.6 |
| C8-C9-C16 | 120.7 |